**Bonds broken and formed (computed, isolated molecules, 298.15 K, bond dissociation enthalpies in kJ/mol, ±2 kJ/mol)**

NCc1ccc(C=O)o1 + F → O=Cc1ccc(F)o1 + CN: ΔH 74.7 kJ/mol
  broken: C-C in NCc1ccc(C=O)o1 438.7, F-H in F 570.3
  formed: C-F in O=Cc1ccc(F)o1 546.5, C-H in CN 387.8